**Conformers, computed (isolated molecules, atoms numbered as in the SMILES, hydrogens last, ±0.004 eV)**

NC(=O)c1cc(C(F)(F)F)c(Cl)o1:

conformer: shape, energy above the lowest (eV)
1: H14-N1-C2-O3 179°; N1-C2-C4-C5 -179°; C5-C6-C7-F8 121°, 0.000
2: H14-N1-C2-O3 -176°; N1-C2-C4-C5 -2°; C5-C6-C7-F8 119°, 0.147

NC(=O)c1cc(C2CC2)c(-c2ccccc2)o1:

1: H18-N1-C2-O3 4°; N1-C2-C4-C5 180°; C5-C6-C7-C8 121°; C6-C10-C11-C12 156°, 0.000
2: H18-N1-C2-O3 161°; N1-C2-C4-C5 -4°; C5-C6-C7-C8 119°; C6-C10-C11-C12 162°, 0.133
3: H18-N1-C2-O3 11°; N1-C2-C4-C5 -7°; C5-C6-C7-C8 106°; C6-C10-C11-C12 178°, 0.136

NC(=O)c1cc(F)c(C(N)=O)o1:

1: H13-N1-C2-O3 -1°; N1-C2-C4-C5 180°; C6-C8-C9-N10 0°; C8-C9-N10-H16 -1°, 0.000
2: H13-N1-C2-O3 -3°; N1-C2-C4-C5 179°; C6-C8-C9-N10 -180°; C8-C9-N10-H16 -179°, 0.085
3: H13-N1-C2-O3 -177°; N1-C2-C4-C5 0°; C6-C8-C9-N10 179°; C8-C9-N10-H16 1°, 0.160
4: H13-N1-C2-O3 -10°; N1-C2-C4-C5 15°; C6-C8-C9-N10 -1°; C8-C9-N10-H16 178°, 0.249

NCc1cc(C(=O)O)oc1C=O:

1: H13-N1-C2-C3 -53°; N1-C2-C3-C4 114°; C4-C5-C6-O7 -180°; C5-C6-O8-H18 -180°; O9-C10-C11-O12 -177°, 0.000
2: H13-N1-C2-C3 73°; N1-C2-C3-C4 111°; C4-C5-C6-O7 0°; C5-C6-O8-H18 180°; O9-C10-C11-O12 -176°, 0.021
3: H13-N1-C2-C3 72°; N1-C2-C3-C4 110°; C4-C5-C6-O7 180°; C5-C6-O8-H18 -180°; O9-C10-C11-O12 -176°, 0.023
4: H13-N1-C2-C3 -60°; N1-C2-C3-C4 0°; C4-C5-C6-O7 0°; C5-C6-O8-H18 -180°; O9-C10-C11-O12 -180°, 0.054
5: H13-N1-C2-C3 60°; N1-C2-C3-C4 0°; C4-C5-C6-O7 -179°; C5-C6-O8-H18 -180°; O9-C10-C11-O12 180°, 0.060

Nc1cc(C2CC2)oc1C1CC1:

1: H13-N1-C2-C3 46°; C3-C4-C5-C6 88°; O8-C9-C10-C11 -63°, 0.000
2: H13-N1-C2-C3 -171°; C3-C4-C5-C6 16°; O8-C9-C10-C11 131°, 0.001
3: H13-N1-C2-C3 -169°; C3-C4-C5-C6 -40°; O8-C9-C10-C11 129°, 0.030
4: H13-N1-C2-C3 -153°; C3-C4-C5-C6 -20°; O8-C9-C10-C11 -152°, 0.109

Nc1oc(CO)cc1O:

1: H10-N1-C2-O3 -64°; O3-C4-C5-O6 68°; C4-C5-O6-H14 -56°; C7-C8-O9-H16 -180°, 0.000
2: H10-N1-C2-O3 62°; O3-C4-C5-O6 70°; C4-C5-O6-H14 52°; C7-C8-O9-H16 180°, 0.004
3: H10-N1-C2-O3 -63°; O3-C4-C5-O6 -179°; C4-C5-O6-H14 -179°; C7-C8-O9-H16 -180°, 0.077
4: H10-N1-C2-O3 78°; O3-C4-C5-O6 179°; C4-C5-O6-H14 -178°; C7-C8-O9-H16 26°, 0.225